## Computed bond lengths and angles (gas phase, atoms numbered as in the SMILES, hydrogens last)

### O=C1OC[C@@H](c2ccccc2)[C@H]1[SiH3]

{"bond": "O1=C2", "length_angstrom": 1.197}
{"bond": "C2-O3", "length_angstrom": 1.357}
{"bond": "O3-C4", "length_angstrom": 1.436}
{"bond": "C4-C5", "length_angstrom": 1.532}
{"bond": "C5-C6", "length_angstrom": 1.510}
{"bond": "C6:C7", "length_angstrom": 1.397}
{"bond": "C7:C8", "length_angstrom": 1.390}
{"bond": "C8:C9", "length_angstrom": 1.391}
{"bond": "C9:C10", "length_angstrom": 1.390}
{"bond": "C10:C11", "length_angstrom": 1.391}
{"bond": "C5-C12", "length_angstrom": 1.543}
{"bond": "C12-Si13", "length_angstrom": 1.889}
{"bond": "C12-C2", "length_angstrom": 1.514}
{"bond": "C11:C6", "length_angstrom": 1.394}
{"bond": "C4-H14", "length_angstrom": 1.090}
{"bond": "C4-H15", "length_angstrom": 1.086}
{"bond": "C5-H16", "length_angstrom": 1.089}
{"bond": "C7-H17", "length_angstrom": 1.082}
{"bond": "C8-H18", "length_angstrom": 1.081}
{"bond": "C9-H19", "length_angstrom": 1.081}
{"bond": "C10-H20", "length_angstrom": 1.081}
{"bond": "C11-H21", "length_angstrom": 1.083}
{"bond": "C12-H22", "length_angstrom": 1.096}
{"bond": "Si13-H23", "length_angstrom": 1.472}
{"bond": "Si13-H24", "length_angstrom": 1.472}
{"bond": "Si13-H25", "length_angstrom": 1.477}

{"angle": "O1-C2-O3", "value_degrees": 122.2}
{"angle": "O1-C2-C12", "value_degrees": 128.0}
{"angle": "O3-C2-C12", "value_degrees": 109.8}
{"angle": "C2-O3-C4", "value_degrees": 110.3}
{"angle": "O3-C4-C5", "value_degrees": 106.2}
{"angle": "C4-C5-C6", "value_degrees": 113.5}
{"angle": "C4-C5-C12", "value_degrees": 100.8}
{"angle": "C6-C5-C12", "value_degrees": 112.9}
{"angle": "C5-C6-C7", "value_degrees": 121.8}
{"angle": "C5-C6-C11", "value_degrees": 119.5}
{"angle": "C7-C6-C11", "value_degrees": 118.7}
{"angle": "C6-C7-C8", "value_degrees": 120.5}
{"angle": "C7-C8-C9", "value_degrees": 120.3}
{"angle": "C8-C9-C10", "value_degrees": 119.6}

### C[Si](C)(C)[SiH2]OCN

{"bond": "C1-Si2", "length_angstrom": 1.872}
{"bond": "Si2-C3", "length_angstrom": 1.872}
{"bond": "Si2-C4", "length_angstrom": 1.874}
{"bond": "Si2-Si5", "length_angstrom": 2.332}
{"bond": "Si5-O6", "length_angstrom": 1.651}
{"bond": "O6-C7", "length_angstrom": 1.431}
{"bond": "C7-N8", "length_angstrom": 1.424}
{"bond": "C1-H9", "length_angstrom": 1.090}
{"bond": "C1-H10", "length_angstrom": 1.090}
{"bond": "C1-H11", "length_angstrom": 1.092}
{"bond": "C3-H12", "length_angstrom": 1.090}
{"bond": "C3-H13", "length_angstrom": 1.092}
{"bond": "C3-H14", "length_angstrom": 1.090}
{"bond": "C4-H15", "length_angstrom": 1.090}
{"bond": "C4-H16", "length_angstrom": 1.090}
{"bond": "C4-H17", "length_angstrom": 1.092}
{"bond": "Si5-H18", "length_angstrom": 1.488}
{"bond": "Si5-H19", "length_angstrom": 1.488}
{"bond": "C7-H20", "length_angstrom": 1.092}
{"bond": "C7-H21", "length_angstrom": 1.092}
{"bond": "N8-H22", "length_angstrom": 1.010}
{"bond": "N8-H23", "length_angstrom": 1.010}

{"angle": "C1-Si2-C3", "value_degrees": 109.7}
{"angle": "C1-Si2-C4", "value_degrees": 109.8}
{"angle": "C1-Si2-Si5", "value_degrees": 109.3}
{"angle": "C3-Si2-C4", "value_degrees": 109.8}
{"angle": "C3-Si2-Si5", "value_degrees": 109.3}
{"angle": "C4-Si2-Si5", "value_degrees": 108.9}
{"angle": "Si2-Si5-O6", "value_degrees": 107.8}
{"angle": "Si5-O6-C7", "value_degrees": 121.0}
{"angle": "O6-C7-N8", "value_degrees": 112.5}